Calculated positions (Å), displacements from the relaxed shape (Å), forces (eV/Å, ±0.009) and work on the way back, half of force times distance (eV), a distorted molecule. Atoms in the order of the SMILES, hydrogens last

Fc1ccc([C@@H](Cl)CCc2cccs2)cc1:

Positions:
F1 4.75 0.09 -0.78
C2 3.59 0.25 -0.23
C3 2.68 -0.90 -0.12
C4 1.49 -0.69 0.36
C5 1.13 0.40 0.91
C6 -0.31 0.33 1.63
Cl7 -0.10 1.13 3.45
C8 -1.20 1.52 1.06
C9 -1.32 1.22 -0.56
C10 -2.00 -0.15 -0.94
C11 -1.39 -1.26 -1.47
C12 -2.30 -2.30 -1.63
C13 -3.45 -2.29 -0.80
S14 -3.38 -0.83 -0.22
C15 1.96 1.47 1.06
C16 3.20 1.50 0.33
H17 3.05 -1.89 -0.63
H18 0.91 -1.54 0.35
H19 -0.80 -0.58 1.63
H20 -2.23 1.50 1.47
H21 -0.69 2.47 1.17
H22 -0.47 1.21 -1.03
H23 -1.98 1.99 -0.94
H24 -0.36 -1.11 -2.09
H25 -1.94 -3.20 -2.23
H26 -4.01 -3.02 -0.67
H27 1.68 2.34 1.37
H28 3.80 2.25 0.28

Displacements:
F1 -0.01 -0.07 0.08
C2 0.03 0.02 0.03
C3 -0.08 0.00 0.12
C4 -0.03 0.12 -0.03
C5 0.04 0.03 -0.07
C6 -0.04 -0.12 0.03
Cl7 0.04 0.27 0.10
C8 -0.02 0.04 0.13
C9 0.08 0.03 -0.01
C10 -0.03 0.01 -0.11
C11 0.03 -0.09 0.10
C12 -0.07 0.04 -0.01
C13 -0.07 -0.08 0.09
S14 0.11 -0.17 -0.05
C15 0.03 -0.02 0.12
C16 0.03 0.08 0.00
H17 -0.05 -0.08 0.07
H18 0.04 0.14 -0.06
H19 -0.06 -0.05 0.06
H20 -0.09 0.02 0.01
H21 0.06 0.00 0.12
H22 -0.02 -0.06 0.06
H23 0.07 0.02 0.02
H24 0.11 -0.04 -0.02
H25 0.03 0.04 -0.08
H26 0.16 -0.09 0.08
H27 0.05 -0.07 -0.05
H28 -0.04 -0.02 -0.02

Forces:
F1 1.72 -0.08 -0.92
C2 -3.88 -0.62 1.98
C3 7.30 0.13 -3.94
C4 0.01 -4.56 -1.37
C5 -4.84 4.04 5.38
C6 2.06 6.82 0.04
Cl7 -0.04 -1.61 -1.35
C8 0.13 -2.73 -2.46
C9 -6.46 -1.28 3.94
C10 1.23 -0.04 2.13
C11 2.26 2.02 -3.52
C12 1.23 -4.50 -0.73
C13 7.81 3.29 -4.68
S14 -2.77 6.03 3.85
C15 3.18 -3.39 -4.29
C16 -3.95 -7.31 0.53
H17 -0.92 1.98 1.22
H18 -1.95 -1.69 0.16
H19 -0.69 -2.03 0.43
H20 0.82 0.17 -0.09
H21 -0.15 -0.11 0.21
H22 4.94 0.24 -2.43
H23 0.00 0.51 -0.34
H24 -2.56 -0.83 1.53
H25 -0.89 1.01 0.93
H26 -5.12 -5.56 1.24
H27 -2.06 5.19 2.70
H28 3.62 4.95 -0.15

Work:
F1 0.04
C2 0.03
C3 0.53
C4 0.25
C5 0.22
C6 0.45
Cl7 0.29
C8 0.22
C9 0.30
C10 0.14
C11 0.23
C12 0.13
C13 0.62
S14 0.76
C15 0.18
C16 0.35
H17 0.01
H18 0.16
H19 -0.08
H20 0.04
H21 -0.01
H22 0.13
H23 0.00
H24 0.14
H25 0.03
H26 0.11
H27 0.30
H28 0.12

Sum of the work: 5.68 eV. Energy above the relaxed shape: 5.63 eV